**Computed reaction energies (isolated molecules, 298.15 K, from a machine-learned potential, ±0.04 eV)**

reaction	reaction enthalpy (eV)	ΔG (eV)	log10 K
Cc1cccc2ccc([N+](=O)[O-])cc12 + chlorine, ClCl = Cc1cc(Cl)cc2ccc([N+](=O)[O-])cc12 + hydrogen chloride, Cl	-1.266	-1.245	21.0
Cc1cccc2ccc([N+](=O)[O-])cc12 + chlorine, ClCl = Cc1cccc2ccc([N+](=O)[O-])c(Cl)c12 + hydrogen chloride, Cl	-0.665	-0.646	10.9
Cc1cccc2ccc([N+](=O)[O-])cc12 + nitric acid, O[N+](=O)[O-] = Cc1cccc2c([N+](=O)[O-])cc([N+](=O)[O-])cc12 + water, O	-1.047	-0.987	16.7
Cc1cccc2ccc([N+](=O)[O-])cc12 + 3 hydrogen, [H][H] = Cc1cccc2ccc(N)cc12 + 2 water, O	-4.722	-4.581	77.4
Cc1cccc2ccc([N+](=O)[O-])cc12 + nitric acid, O[N+](=O)[O-] = Cc1c([N+](=O)[O-])ccc2ccc([N+](=O)[O-])cc12 + water, O	-1.115	-1.057	17.9
Cc1cccc2ccc([N+](=O)[O-])cc12 + chlorine, ClCl = O=[N+]([O-])c1ccc2cccc(CCl)c2c1 + hydrogen chloride, Cl	-1.134	-1.110	18.8
Clc1ccc2cccc(Cl)c2c1 + nitric acid, O[N+](=O)[O-] = O=[N+]([O-])c1ccc(Cl)c2cc(Cl)ccc12 + water, O	-1.101	-1.041	17.6
Clc1ccc2cccc(Cl)c2c1 + nitric acid, O[N+](=O)[O-] = O=[N+]([O-])c1cc(Cl)cc2c(Cl)cccc12 + water, O	-1.064	-1.004	17.0
Clc1ccc2cccc(Cl)c2c1 + chlorine, ClCl = Clc1cc(Cl)c2cc(Cl)ccc2c1 + hydrogen chloride, Cl	-1.237	-1.217	20.6
Clc1ccc2cccc(Cl)c2c1 + chlorine, ClCl = Clc1ccc2ccc(Cl)c(Cl)c2c1 + hydrogen chloride, Cl	-1.177	-1.153	19.5
Clc1ccc2ccccc2c1 + nitric acid, O[N+](=O)[O-] = O=[N+]([O-])c1ccc2ccc(Cl)cc2c1 + water, O	-1.303	-1.244	21.0
Clc1ccc2ccccc2c1 + chlorine, ClCl = Clc1ccc2c(Cl)cccc2c1 + hydrogen chloride, Cl	-1.259	-1.236	20.9
Clc1ccc2ccccc2c1 + chlorine, ClCl = Clc1cc2ccccc2cc1Cl + hydrogen chloride, Cl	-1.168	-1.127	19.0
Clc1ccc2ccccc2c1 + nitric acid, O[N+](=O)[O-] = O=[N+]([O-])c1cccc2ccc(Cl)cc12 + water, O	-1.137	-1.078	18.2
Clc1cccc2ccc(-c3ccccc3)cc12 + chlorine, ClCl = Clc1cccc(-c2ccc3cccc(Cl)c3c2)c1 + hydrogen chloride, Cl	-1.276	-1.243	21.0
Clc1cccc2ccc(-c3ccccc3)cc12 + chlorine, ClCl = Clc1ccccc1-c1ccc2cccc(Cl)c2c1 + hydrogen chloride, Cl	-1.206	-1.171	19.8
Clc1cccc2ccc(-c3ccccc3)cc12 + nitric acid, O[N+](=O)[O-] = O=[N+]([O-])c1ccc(-c2ccc3cccc(Cl)c3c2)cc1 + water, O	-1.326	-1.255	21.2
Clc1cccc2ccc(-c3ccccc3)cc12 + nitric acid, O[N+](=O)[O-] = O=[N+]([O-])c1cc2cccc(Cl)c2cc1-c1ccccc1 + water, O	-1.101	-1.038	17.5
Clc1cccc2ccc(C3CC3)cc12 + chlorine, ClCl = Clc1cccc2ccc(C3CC3Cl)cc12 + hydrogen chloride, Cl	-1.199	-1.177	19.9
Clc1cccc2ccc(C3CC3)cc12 + nitric acid, O[N+](=O)[O-] = O=[N+]([O-])c1cc(C2CC2)cc2c(Cl)cccc12 + water, O	-1.151	-1.091	18.4
Clc1cccc2ccc(C3CC3)cc12 + nitric acid, O[N+](=O)[O-] = O=[N+]([O-])c1ccc2ccc(C3CC3)cc2c1Cl + water, O	-1.026	-0.963	16.3
Clc1cccc2ccc(C3CC3)cc12 + chlorine, ClCl = Clc1cccc2ccc(C3CC3)c(Cl)c12 + hydrogen chloride, Cl	-0.834	-0.811	13.7
Clc1cccc2ccc(C3CC3)cc12 + chlorine, ClCl = Clc1ccc(Cl)c2cc(C3CC3)ccc12 + hydrogen chloride, Cl	-1.252	-1.230	20.8
Clc1cccc2ccc(C3CC3)cc12 + hydrogen, [H][H] = CCCc1ccc2cccc(Cl)c2c1	-1.548	-1.212	20.5
Clc1cccc2ccc(C3CC3)cc12 + chlorine, ClCl = Clc1cccc2ccc(C3(Cl)CC3)cc12 + hydrogen chloride, Cl	-1.222	-1.191	20.1
Clc1cccc2ccc(C3CC3)cc12 + hydrogen, [H][H] = CC(C)c1ccc2cccc(Cl)c2c1	-1.587	-1.247	21.1
FC(F)(F)c1ccc2cccc(C(F)(F)F)c2c1 + nitric acid, O[N+](=O)[O-] = O=[N+]([O-])c1cc(C(F)(F)F)cc2c(C(F)(F)F)cccc12 + water, O	-1.035	-0.970	16.4
FC(F)(F)c1ccc2cccc(C(F)(F)F)c2c1 + chlorine, ClCl = FC(F)(F)c1cc(Cl)c2cccc(C(F)(F)F)c2c1 + hydrogen chloride, Cl	-1.209	-1.181	20.0
FC(F)(F)c1ccc2cccc(C(F)(F)F)c2c1 + chlorine, ClCl = FC(F)(F)c1ccc2c(Cl)ccc(C(F)(F)F)c2c1 + hydrogen chloride, Cl	-1.224	-1.200	20.3
FC(F)(F)c1ccc2cccc(C(F)(F)F)c2c1 + nitric acid, O[N+](=O)[O-] = O=[N+]([O-])c1cc2cccc(C(F)(F)F)c2cc1C(F)(F)F + water, O	-0.918	-0.838	14.2
FC(F)(F)c1ccc2cccc(C(F)(F)F)c2c1 + methane, C = Cc1cccc2ccc(C(F)(F)F)cc12 + fluoroform, FC(F)F	0.135	0.048	-0.8
FC(F)(F)c1ccc2cccc(C(F)(F)F)c2c1 + methane, C = Cc1ccc2cccc(C(F)(F)F)c2c1 + fluoroform, FC(F)F	0.184	0.086	-1.4